Calculated bond dissociation enthalpy by substituent (gas phase, 298.15 K, ±0.5 kcal/mol):

substituent	molecule	product	bond dissociation enthalpy (kcal/mol)
H	Cc1ccc(-c2cccc(C)c2)cc1	Cc1ccc(-c2c[c]cc(C)c2)cc1 + [H]	112.4
methoxycarbonyl	COC(=O)Cc1cccc(-c2ccc(C)cc2)c1	COC(=O)Cc1c[c]cc(-c2ccc(C)cc2)c1 + [H]	112.6
fluoromethyl	Cc1ccc(-c2cccc(CCF)c2)cc1	Cc1ccc(-c2c[c]cc(CCF)c2)cc1 + [H]	112.6
bromo	Cc1ccc(-c2cccc(CBr)c2)cc1	Cc1ccc(-c2c[c]cc(CBr)c2)cc1 + [H]	112.8
trifluoromethyl	Cc1ccc(-c2cccc(CC(F)(F)F)c2)cc1	Cc1ccc(-c2c[c]cc(CC(F)(F)F)c2)cc1 + [H]	112.8
cyano	Cc1ccc(-c2cccc(CC#N)c2)cc1	Cc1ccc(-c2c[c]cc(CC#N)c2)cc1 + [H]	112.9

substituent	molecule	product	bond dissociation enthalpy (kcal/mol)
cyano	CC(=O)NCC(=O)CC#N	CC(=O)NC[C]=O + [CH2]C#N	76.5
methylthio	CSCC(=O)CNC(C)=O	[CH2]SC + CC(=O)NC[C]=O	78.9
methoxycarbonyl	COC(=O)CC(=O)CNC(C)=O	[CH2]C(=O)OC + CC(=O)NC[C]=O	80.9
carbamoyl	CC(=O)NCC(=O)CC(N)=O	CC(=O)NC[C]=O + [CH2]C(N)=O	82.9
hydroxy	CC(=O)NCC(=O)CO	CC(=O)NC[C]=O + [CH2]O	84.0
trifluoromethyl	CC(=O)NCC(=O)CC(F)(F)F	CC(=O)NC[C]=O + [CH2]C(F)(F)F	84.9
methyl	CCC(=O)CNC(C)=O	[CH2]C + CC(=O)NC[C]=O	86.6
ethyl	CCCC(=O)CNC(C)=O	[CH2]CC + CC(=O)NC[C]=O	86.8